Geometry and vibrations (calculated, gas phase, Å, at the energy minimum)

**COC[C@@H]1COC(=O)[C@H]1NC(C)=O, C8H13NO4**

Frequencies (harmonic, cm-1): 36, 51, 65, 78, 100, 120, 149, 175, 218, 225, 263, 281, 359, 365, 403, 523, 537, 566, 611, 633, 656, 699, 722, 883, 901, 933, 962, 1009, 1022, 1056, 1062, 1076, 1130, 1138, 1175, 1192, 1201, 1204, 1226, 1236, 1264, 1277, 1299, 1337, 1373, 1385, 1409, 1425, 1435, 1480, 1482, 1496, 1501, 1512, 1520, 1533, 1545, 1747, 1840, 2980, 3004, 3036, 3058, 3060, 3066, 3076, 3088, 3140, 3144, 3152, 3158, 3595
Zero-point energy: 566.2 kJ/mol
Entropy at 298.15 K (vibrations below 60 cm^-1 counted as 60): 489.8 J/(mol K)
Rotational constants (GHz): 0.812, 0.791, 0.439

26
COC[C@@H]1COC(=O)[C@H]1NC(C)=O C8H13NO4
C -0.8689 -2.2373 -2.1035
O 0.1231 -1.2824 -1.7867
C -0.4139 0.0168 -1.6969
C 0.5497 0.8770 -0.9082
C 1.9557 0.9215 -1.5021
O 2.8291 1.2649 -0.4023
C 2.2174 1.0001 0.7629
O 2.6818 1.2715 1.8339
C 0.8644 0.3669 0.4948
N -0.0353 0.7115 1.5635
C -1.1259 -0.0597 1.8338
C -1.8214 0.2337 3.1377
O -1.5121 -0.9251 1.0668
H -1.3250 -2.0216 -3.0743
H -0.3790 -3.2054 -2.1484
H -1.6421 -2.2521 -1.3328
H -0.5621 0.4361 -2.7007
H -1.3782 -0.0073 -1.1848
H 0.1485 1.8905 -0.8327
H 2.0851 1.6825 -2.2654
H 2.2497 -0.0515 -1.8899
H 0.9901 -0.7194 0.4394
H 0.3746 1.2414 2.3171
H -1.4874 1.1621 3.5944
H -2.8925 0.2751 2.9624
H -1.6253 -0.5900 3.8219

**CC(=O)c1cccc2ccc(C=O)cc12, C13H10O2**

Frequencies (harmonic, cm-1): 36, 72, 92, 140, 177, 184, 192, 238, 293, 325, 340, 398, 413, 466, 492, 514, 549, 597, 602, 633, 673, 701, 766, 775, 805, 844, 855, 900, 931, 937, 967, 993, 1002, 1024, 1030, 1044, 1097, 1143, 1160, 1194, 1229, 1244, 1274, 1305, 1362, 1391, 1396, 1406, 1420, 1480, 1484, 1490, 1491, 1550, 1623, 1640, 1670, 1736, 1750, 2944, 3050, 3125, 3166, 3180, 3183, 3201, 3211, 3216, 3231
Zero-point energy: 508.7 kJ/mol
Entropy at 298.15 K (vibrations below 60 cm^-1 counted as 60): 461.7 J/(mol K)
Rotational constants (GHz): 0.974, 0.458, 0.314

25
CC(=O)c1cccc2ccc(C=O)cc12 C13H10O2
C -0.8628 -0.9852 -3.4515
C -0.6468 -0.0470 -2.2852
O -0.5546 1.1484 -2.4865
C -0.5722 -0.6326 -0.9090
C -1.0930 -1.8949 -0.7103
C -1.1121 -2.4988 0.5605
C -0.5825 -1.8367 1.6347
C -0.0136 -0.5505 1.4807
C 0.5543 0.1113 2.6025
C 1.1227 1.3454 2.4766
C 1.1410 1.9686 1.2078
C 1.7589 3.3010 1.0459
O 2.2849 3.9177 1.9449
C 0.5922 1.3593 0.1046
C -0.0068 0.0757 0.2032
H -0.1908 -1.8402 -3.4101
H -0.7004 -0.4235 -4.3656
H -1.8858 -1.3617 -3.4498
H -1.5137 -2.4368 -1.5439
H -1.5434 -3.4823 0.6788
H -0.5853 -2.2887 2.6176
H 0.5297 -0.3906 3.5607
H 1.5627 1.8620 3.3173
H 1.7119 3.7150 0.0237
H 0.6056 1.8649 -0.8478